Enthalpies of isomers of C12H15N, calculated (gas phase, 298.15 K, ±1 kJ/mol):

isomer,ΔH relative to the lowest isomer listed (kJ/mol)
CC[C@H]1C[C@@H]1/C=C/c1ccncc1,0.0
CC[C@H]1C[C@H]1/C=C/c1ccncc1,3.7
CC[C@H]1C[C@@H]1/C=C\c1ccncc1,7.5
CC[C@H]1C[C@H]1/C=C\c1ccncc1,10.0